Electron affinities of radicals (computed, gas phase, 298.15 K, ±0.02 eV):

radical	anion	electron affinity (eV)
O=C1C=C([N+](=O)[O-])C=C[N]1	O=c1cc([N+](=O)[O-])cc[n-]1	3.448
CC#CCC[CH]S(C)(=O)=O	CC#CCC[CH-]S(C)(=O)=O	2.077
[CH2]S(=O)(=O)CCCC#CC	[CH2-]S(=O)(=O)CCCC#CC	2.251
[CH2]C(=O)Oc1cc(S(C)(=O)=O)n[nH]1	[CH2-]C(=O)Oc1cc(S(C)(=O)=O)n[nH]1	3.013
[CH2]S(=O)(=O)c1cc(OC(C)=O)[nH]n1	[CH2-]S(=O)(=O)c1cc(OC(C)=O)[nH]n1	2.277
CC(=O)OC1=CC(S(C)(=O)=O)=N[N]1	CC(=O)Oc1cc(S(C)(=O)=O)n[n-]1	3.839
[CH2]C(=O)NC1CCN(c2ccccc2)C(=O)C1	[CH2-]C(=O)NC1CCN(c2ccccc2)C(=O)C1	1.923
CC(=O)[N]C1CCN(c2ccccc2)C(=O)C1	CC(=O)[N-]C1CCN(c2ccccc2)C(=O)C1	3.179
CC(=O)NC1[CH]C(=O)N(c2ccccc2)CC1	CC(=O)NC1[CH-]C(=O)N(c2ccccc2)CC1	2.227